Bond dissociation enthalpy by substituent (calculated, isolated molecules, 298.15 K, ±0.02 eV)

substituent: molecule; product; bond dissociation enthalpy (eV)
- trimethylsilyl: COCN(C=O)C[Si](C)(C)C; COC[N]C[Si](C)(C)C + [CH]=O; 3.967
- H: COCN(C)C=O; C[N]COC + [CH]=O; 4.124
- ethyl: CCCN(C=O)COC; CCC[N]COC + [CH]=O; 4.127
- 2-furyl: COCN(C=O)Cc1ccco1; COC[N]Cc1ccco1 + [CH]=O; 4.147
- cyclopropyl: COCN(C=O)CC1CC1; COC[N]CC1CC1 + [CH]=O; 4.154
- methylsulfonyl: COCN(C=O)CS(C)(=O)=O; COC[N]CS(C)(=O)=O + [CH]=O; 4.167